Calculated reaction energies (isolated molecules, 298.15 K, ±0.04 eV)

{"reaction": "NS(=O)(=O)C1CC(NO)CC(C(=O)O)C1 + ClCl ⇌ NS(=O)(=O)C1(Cl)CC(NO)CC(C(=O)O)C1 + Cl", "heat_of_reaction_ev": -1.181}
{"reaction": "NS(=O)(=O)C1CC2(S(N)(=O)=O)OCCCNC2N1 + ClCl ⇌ NS(=O)(=O)C1CC2(S(N)(=O)=O)OC(Cl)CCNC2N1 + Cl", "heat_of_reaction_ev": -1.337}